## Calculated reaction enthalpies from bond strengths (gas phase, 298.15 K, bond dissociation enthalpies in kcal/mol, from a machine-learned potential, ±0.5 kcal/mol)

Cc1cccc(C=CCS)c1 + ClCl (chlorine) -> Cl (hydrogen chloride) + Cc1cccc(C=CC(S)Cl)c1; broken H-C in Cc1cccc(C=CCS)c1 78.6, Cl-Cl in ClCl (chlorine) 57.8; formed H-Cl in Cl (hydrogen chloride) 103.0, C-Cl in Cc1cccc(C=CC(S)Cl)c1 60.6; ΔH 136.4 - 163.6 = -27.2 kcal/mol

CCC1CCC1C(=O)OC + O (water) -> CO (methanol) + CCC1CCC1C(=O)O; broken C-O in CCC1CCC1C(=O)OC 87.2, O-H in O (water) 118.6; formed C-O in CO (methanol) 91.8, O-H in CCC1CCC1C(=O)O 109.0; ΔH 205.8 - 200.8 = 5.0 kcal/mol